## Electron affinities of radicals (computed, gas phase, 298.15 K, machine-learned potential, ±1.8 kJ/mol)

radical	anion	electron affinity (kJ/mol)
C[N]CN(C)C	C[N-]CN(C)C	85.8